Geometry, computed (gas phase, Å, at the energy minimum)

COC(=O)[C@@H]1CN[C@@H](F)[C@@](O)(CSC2CNC2)[C@@H]1/C=N\O, C12H20FN3O4S:

Rotational constants (GHz): 0.584, 0.164, 0.148

41
COC(=O)[C@@H]1CN[C@@H](F)[C@@](O)(CSC2CNC2)[C@@H]1/C=N\O
C 0.833 0.257 -0.058
H -0.526 -1.897 -3.047
C 0.782 1.304 1.068
C -0.440 4.532 1.496
O 0.577 -4.136 -1.365
C 1.638 -5.049 -1.688
H -1.307 3.151 0.031
N -0.229 -2.414 2.272
H -1.957 -3.066 2.492
H 1.180 1.608 -1.679
H -1.532 -0.806 -2.110
C -2.446 3.963 1.709
H 2.339 -5.112 -0.861
H 1.300 -0.419 -2.747
H 2.325 -0.905 -0.595
H -1.056 -2.611 -0.649
H -2.640 3.660 2.738
N -1.724 5.272 1.693
C 0.963 -2.883 -1.142
H -1.954 5.755 0.832
S -0.801 1.683 1.860
C -0.526 -1.214 -2.199
H 1.154 -6.002 -1.858
H 0.082 4.426 2.446
O 2.217 -0.046 -0.153
H 1.436 0.933 1.856
C -1.218 3.259 1.108
H 1.227 2.234 0.709
H 1.494 -1.543 1.818
O -1.548 -2.534 1.807
H -1.035 -0.597 0.478
H 2.161 -4.715 -2.579
C -0.209 -1.973 -0.895
N 0.373 -0.110 -2.490
O 2.128 -2.540 -1.208
H 0.232 4.956 0.751
C -0.029 -0.971 0.270
H -3.371 3.925 1.139
C 0.463 -1.658 1.510
F -0.802 1.442 -1.335
C 0.447 0.842 -1.424

COC(=O)[C@@H]1CN[C@@H](F)[C@](O)(CSC2CNC2)[C@@H]1/C=N\O, C12H20FN3O4S:

Rotational constants (GHz): 0.477, 0.168, 0.147

41
COC(=O)[C@@H]1CN[C@@H](F)[C@](O)(CSC2CNC2)[C@@H]1/C=N\O
O -1.687 -1.764 -1.323
C 0.472 0.439 -1.471
C -2.288 0.091 -0.270
H -3.698 -1.766 4.267
H 4.730 -1.818 -1.107
O -2.242 -1.427 2.826
C -3.346 -2.189 3.330
H -2.964 -3.191 3.479
H -2.088 -2.324 -1.991
H -0.458 0.327 2.598
H -1.125 2.515 -0.553
H 3.281 0.202 -1.073
C 4.104 -1.617 -1.974
H -1.647 2.448 3.018
H 5.073 -1.300 -3.825
C 3.022 -0.532 -1.833
C -1.329 0.574 1.990
H -4.161 -2.189 2.610
H 3.557 0.999 -3.412
H 3.679 -2.553 -2.348
H -0.717 -0.995 0.629
H 0.426 2.640 1.887
C -0.218 2.338 0.032
C 3.456 -0.071 -3.239
H -2.458 2.349 1.478
C -2.520 -0.140 2.576
H 1.111 1.197 -1.921
C -1.534 2.091 1.997
S 1.353 -1.144 -1.576
N -2.647 -0.756 -1.157
C -1.041 0.045 0.567
H 1.618 -0.193 0.611
H -3.020 0.875 -0.117
O -3.599 0.361 2.778
H -0.437 0.357 -2.064
H 2.820 -0.519 -4.007
N -0.430 2.811 1.369
O 1.271 0.689 0.805
F 0.798 3.077 -0.529
N 4.738 -0.785 -3.023
C 0.145 0.851 -0.033

COC(=O)[C@@H]1CN[C@@H](F)[C@](O)(CSC2CNC2)[C@H]1/C=N/O, C12H20FN3O4S:

Rotational constants (GHz): 0.473, 0.168, 0.144

41
COC(=O)[C@@H]1CN[C@@H](F)[C@](O)(CSC2CNC2)[C@H]1/C=N/O
H -0.619 1.175 3.974
C 0.151 2.132 -2.369
H 0.825 2.001 -3.214
H 2.522 0.516 0.300
O -0.071 0.090 -4.362
C 1.673 0.157 0.882
H 0.991 2.621 0.854
O -0.105 -3.641 -1.187
H -1.223 -1.630 -0.672
C 0.383 0.632 0.212
C 0.423 2.163 0.048
C -2.151 -1.500 -4.484
C 0.887 -0.361 3.527
C -0.503 0.092 4.008
H 0.851 -1.334 3.038
H -1.339 0.977 1.014
C 1.250 -0.472 5.019
H 1.700 -0.934 0.867
H -2.222 -0.900 -5.387
C -0.219 -1.448 -1.041
H 1.805 0.394 5.381
N 0.942 2.521 -1.197
H -1.361 -0.384 3.542
C 0.297 -0.052 -1.177
H -0.567 -1.287 5.536
C -0.570 0.812 -2.111
C -0.806 0.073 -3.408
H 1.299 -0.109 -1.607
H 0.565 -4.272 -1.461
H 1.223 3.488 -1.233
F -0.916 2.654 0.229
O -1.928 -0.657 -3.345
N -0.189 -0.357 5.399
H 1.757 -1.380 5.339
H -3.085 -2.013 -4.287
O -0.711 0.248 1.019
H -1.536 0.976 -1.634
H -1.334 -2.209 -4.585
N 0.545 -2.411 -1.372
S 1.949 0.728 2.569
H -0.582 2.900 -2.626

NCc1noc(/C=N/c2cncc3ccccc23)n1, C13H11N5O:

Rotational constants (GHz): 1.079, 0.151, 0.135

30
NCc1noc(/C=N/c2cncc3ccccc23)n1
C 1.615 0.188 -1.932
C -3.638 -1.206 4.259
C 1.550 -1.200 -2.193
C 2.589 0.975 -2.585
H -4.395 -1.977 4.133
C -0.472 0.349 0.852
C 3.414 -0.984 -3.726
H -3.569 0.748 4.824
H 0.162 2.754 -0.239
H 2.380 -2.827 -3.284
N -3.209 -1.712 1.888
C -1.541 -0.345 1.564
C 0.864 2.219 -0.867
N 1.793 2.979 -1.500
N -1.849 -0.172 2.813
C -2.898 -1.052 2.970
O -2.297 -1.243 0.934
H 0.794 -1.793 -1.699
C 3.491 0.364 -3.486
H -2.937 -1.550 5.019
H -4.944 0.346 4.058
C 2.622 2.367 -2.312
N -0.247 0.107 -0.378
H 4.236 0.974 -3.979
C 0.750 0.856 -1.023
C 2.433 -1.767 -3.078
H 3.369 2.981 -2.802
N -4.265 0.020 4.732
H 0.098 1.056 1.455
H 4.101 -1.453 -4.416

NCc1noc(/C=N\c2cncc3ccccc23)n1, C13H11N5O:

Rotational constants (GHz): 0.619, 0.268, 0.240

30
NCc1noc(/C=N\c2cncc3ccccc23)n1
N 1.090 2.074 3.017
C 1.809 2.444 0.683
N -0.660 0.638 -2.410
C 2.213 2.270 2.113
C -1.158 0.044 -1.233
H 0.491 2.889 3.013
C -1.980 0.745 -0.384
N -2.522 0.221 0.742
N 1.044 1.511 0.022
C -2.247 -1.032 1.022
H 0.336 -1.714 -2.707
C -0.403 -3.991 -0.282
C -1.444 -1.868 0.207
C 0.147 -3.443 -1.463
C -0.886 -1.322 -0.970
H 2.868 1.402 2.181
O 1.505 3.245 -1.264
H -1.612 -3.629 1.443
H -2.226 1.777 -0.600
N 2.108 3.498 -0.026
C 0.206 1.567 -2.348
H 0.509 2.051 -3.270
H 0.524 1.297 2.700
C -0.082 -2.134 -1.804
C 0.893 2.060 -1.141
H 2.785 3.142 2.421
H 0.756 -4.066 -2.103
H -2.673 -1.436 1.934
C -1.184 -3.219 0.537
H -0.205 -5.023 -0.031

C=C[C@@H](C=O)Cc1cccs1, C9H10OS:

Rotational constants (GHz): 1.745, 0.580, 0.531

21
C=C[C@@H](C=O)Cc1cccs1
C 0.903 -0.295 -0.968
S -0.737 1.978 -1.082
H 0.257 0.891 2.749
O 3.444 -1.209 -0.269
C 0.566 -0.767 1.486
C 0.073 -0.159 2.563
H -1.698 -1.464 -1.410
C 1.430 -0.097 0.455
H 0.356 -1.818 1.316
C -2.427 1.791 -1.301
C -1.643 -0.388 -1.339
H 1.611 0.142 -1.672
H 3.304 -0.445 1.586
C 2.844 -0.624 0.597
H -0.538 -0.693 3.277
H -3.784 0.140 -1.578
C -2.771 0.477 -1.426
C -0.465 0.278 -1.153
H -3.068 2.655 -1.335
H 1.474 0.971 0.697
H 0.867 -1.362 -1.191